**Geometry and vibrations (computed, gas phase, Å, at the energy minimum)**

CO[C@H]1C[C@H]2CCCC[C@H]2[C@H]1S(=O)(=O)c1cncnn1, C13H19N3O3S:

Harmonic vibrations (cm^-1): 26, 34, 44, 58, 98, 113, 128, 148, 170, 186, 211, 218, 243, 257, 287, 306, 324, 351, 359, 375, 389, 446, 466, 478, 510, 563, 594, 605, 631, 640, 722, 777, 779, 785, 802, 830, 867, 876, 910, 921, 943, 945, 994, 1005, 1012, 1024, 1039, 1044, 1062, 1068, 1075, 1112, 1118, 1131, 1132, 1157, 1166, 1176, 1186, 1204, 1208, 1217, 1226, 1236, 1258, 1279, 1288, 1294, 1308, 1321, 1343, 1356, 1361, 1376, 1378, 1380, 1389, 1392, 1406, 1409, 1416, 1435, 1479, 1487, 1488, 1496, 1499, 1502, 1511, 1517, 1550, 1595, 2998, 3010, 3014, 3017, 3028, 3029, 3046, 3056, 3062, 3062, 3067, 3076, 3080, 3083, 3106, 3111, 3145, 3208, 3212
Zero-point energy: 202.9 kcal/mol
Entropy at 298.15 K (vibrations below 60 cm^-1 counted as 60): 571.7 J/(mol K)
Rotational constants (GHz): 0.680, 0.221, 0.200

39
C13H19N3O3S
C -0.04 2.45 -1.60
C 0.26 -0.18 0.98
N 1.88 2.10 2.10
H -1.11 -4.01 -0.27
H -1.72 0.11 -1.34
H 0.09 0.05 2.03
C -2.42 -2.64 -1.28
H -0.06 3.29 -0.90
C -0.41 0.93 0.14
C -0.04 -2.18 -0.64
H -3.14 -3.41 -1.59
H -0.70 -3.75 -1.96
H 0.66 2.67 -2.40
O 2.54 -0.64 -0.37
N 3.82 3.28 0.53
C 3.17 3.88 1.53
C 2.50 1.44 1.14
C -0.48 -1.49 0.65
H -1.04 2.32 -2.02
H -2.37 -1.92 -2.10
H -0.53 1.82 0.77
C -1.92 -0.95 0.54
C -2.92 -1.95 -0.01
H -2.59 1.03 -0.12
H 0.95 -2.62 -0.50
N 2.22 3.37 2.31
C -1.76 0.34 -0.28
H -3.10 -2.72 0.75
H 0.07 -1.45 -1.44
H -0.39 -2.19 1.48
O 0.42 1.28 -0.96
C -1.05 -3.25 -1.06
H 3.92 1.47 -0.49
O 2.45 -1.01 2.07
H -3.88 -1.46 -0.19
H 3.44 4.91 1.74
C 3.47 2.02 0.32
S 2.03 -0.27 0.91
H -2.24 -0.67 1.55

CO[C@H]1C[C@@H]2CCCC[C@H]2[C@H]1S(=O)(=O)c1cncnn1, C13H19N3O3S:

Harmonic vibrations (cm^-1): 32, 44, 54, 58, 93, 102, 128, 142, 167, 189, 206, 218, 236, 275, 303, 314, 325, 336, 363, 375, 384, 439, 456, 477, 485, 527, 564, 576, 634, 679, 699, 759, 777, 795, 798, 838, 864, 880, 890, 926, 942, 950, 970, 1010, 1024, 1028, 1052, 1072, 1075, 1080, 1098, 1108, 1117, 1129, 1138, 1160, 1162, 1178, 1186, 1202, 1207, 1224, 1236, 1237, 1252, 1263, 1286, 1300, 1310, 1325, 1334, 1353, 1361, 1374, 1378, 1383, 1388, 1388, 1394, 1406, 1415, 1436, 1481, 1488, 1492, 1492, 1495, 1501, 1506, 1517, 1550, 1596, 2968, 2982, 3006, 3007, 3017, 3027, 3050, 3051, 3054, 3071, 3072, 3079, 3083, 3094, 3100, 3108, 3142, 3208, 3212
Zero-point energy: 202.7 kcal/mol
Entropy at 298.15 K (vibrations below 60 cm^-1 counted as 60): 574.2 J/(mol K)
Rotational constants (GHz): 0.686, 0.223, 0.193

39
C13H19N3O3S
H 0.83 2.09 2.90
H 0.78 4.09 0.59
H -1.62 4.38 1.06
H -1.09 2.64 -0.62
H 1.03 -1.79 -3.37
C -0.79 -0.24 0.09
C -1.17 -4.15 -3.12
O 0.74 -2.13 -0.05
H -1.01 0.87 1.85
C -1.42 2.34 0.38
H 1.78 -0.17 2.15
H 2.31 -0.20 0.46
H -1.77 -0.72 0.21
C -0.82 -1.75 -2.26
H 2.21 2.63 1.96
H 1.10 -3.43 1.51
C -1.12 3.46 1.38
H -1.55 3.19 2.35
C 1.14 2.43 1.91
H 1.83 -3.83 -0.06
C 1.60 -3.02 0.63
H -0.09 -1.46 1.69
S -0.63 -0.08 -1.68
N -1.92 -2.39 -1.88
C 0.38 3.71 1.54
O -1.75 0.66 -2.16
H -1.36 -5.15 -3.46
H 1.15 1.71 -0.09
H 0.55 4.48 2.29
C 0.34 -1.05 0.76
O 0.70 0.32 -2.04
C 1.45 -0.04 1.11
C 0.14 -2.33 -3.10
H -2.49 2.16 0.31
C 0.84 1.35 0.89
H 2.53 -2.53 0.93
N -2.10 -3.63 -2.32
N -0.04 -3.56 -3.55
C -0.67 1.10 0.83